## Calculated isomers of C12H13N (gas phase, 298.15 K, ±0.6 kcal/mol)

isomer                         relative enthalpy (kcal/mol)
N#C[C@@H]1CC[C@H](c2ccccc2)C1  0.0
N#C[C@@H]1CCC[C@H]1c1ccccc1    0.4